# Computed enthalpies of isomers (gas phase, 298.15 K)

## C13H15NO (±0.011 eV)

isomer: enthalpy above the lowest of these (eV)
- C#CC/C(Cc1ccc(OC)cc1)=N\C: 0.005
- C#CC/C(Cc1ccc(OC)cc1)=N/C: 0.000

## C6H12O2Si (±0.018 eV)

- CC(=O)CC/C(O)=C/[SiH3]: 1.599
- CCCOC(=O)/C=C\[SiH3]: 1.610
- C[Si](C)(C)/C=C\C(=O)O: 0.000

## C13H15FN2O2 (±0.03 eV)

- COc1cc(C)ccc1[C@@](C)(F)Oc1ncc[nH]1: 0.000
- O=C(Nc1ccccc1F)[C@@H]1CCC[C@H]1/C=N\O: 0.621

## C7H12N2O (±0.009 eV)

- C=C(C)CC(=O)/N=C/CN: 0.000
- C=C(C)CC(=O)/N=C\CN: 0.069

## C13H18 (±0.01 eV)

- C1=C[C@H](C2CC2)C=C[C@H]1C1CCC1: 0.000
- C1=C[C@H](C2CC2)C=C[C@@H]1C1CCC1: 0.002

## C5H6O3S (±0.018 eV)

- O=CCOC(=S)CC=O: 1.155
- C=CC(=O)C(=O)[S@@](C)=O: 1.982
- O=C[C@@H]1C[C@@H](S)OC1=O: 0.000
- O=C[C@@H]1C[C@H](S)C(=O)O1: 0.089
- CSC(=O)C(=O)C(C)=O: 0.453
- O=C(S)CC(=O)[C@@H]1CO1: 1.277
- C#CCOC(=O)OCS: 1.689
- CSC(=O)C(=O)[C@@H]1CO1: 1.494
- C#CCOC(=O)[C@@H](O)S: 1.844
- CSC(=O)CC(=O)C=O: 0.438
- O=CCSC(=O)CC=O: 0.551
- C#C[C@@H](O)C(=O)OCS: 1.856

## C11H12FNO3 (±0.011 eV)

- CO/C(CC(=O)O)=N\Cc1ccc(F)cc1: 0.080
- CO/C(CC(=O)O)=N/Cc1ccc(F)cc1: 0.000

## C12H13NO3 (±0.011 eV)

- COC(=O)C/C=C/c1cccc(C(N)=O)c1: 0.092
- COC(=O)C/C=C\c1cccc(C(N)=O)c1: 0.000